**Computed conformers (gas phase, atoms numbered as in the SMILES, hydrogens last, ±0.4 kJ/mol)**

**CS[C@H]1CC[C@H]2CNCN[C@]2(C)C1**

conformer	shape	energy above the lowest (kJ/mol)
1	C1-S2-C3-C4 76°; S2 on C3 axial; C7 on C6 equatorial; N10 on C11 equatorial; C12 on C11 axial; C5 on C6 equatorial; C12 on C11 axial; C13 on C11 equatorial	0.0
2	C1-S2-C3-C4 -179°; S2 on C3 axial; C7 on C6 equatorial; N10 on C11 equatorial; C12 on C11 axial; C5 on C6 equatorial; C12 on C11 axial; C13 on C11 equatorial	2.7
3	C1-S2-C3-C4 -179°; S2 on C3 axial; C7 on C6 equatorial; N10 on C11 equatorial; C12 on C11 axial; C5 on C6 equatorial; C12 on C11 axial; C13 on C11 equatorial	4.9
4	C1-S2-C3-C4 72°	13.9
5	C1-S2-C3-C4 175°	14.7

**CS[C@H]1CC[C@@H]2CNCN[C@]2(C)C1**

conformer	shape	energy above the lowest (kJ/mol)
1	C1-S2-C3-C4 169°; S2 on C3 equatorial; C7 on C6 equatorial; N10 on C11 axial; C12 on C11 equatorial; C5 on C6 axial; C12 on C11 axial; C13 on C11 equatorial	0.0
2	C1-S2-C3-C4 68°; S2 on C3 equatorial; C7 on C6 equatorial; N10 on C11 axial; C12 on C11 equatorial; C5 on C6 axial; C12 on C11 axial; C13 on C11 equatorial	0.4
3	C1-S2-C3-C4 -64°; S2 on C3 equatorial; C7 on C6 equatorial; N10 on C11 axial; C12 on C11 equatorial; C5 on C6 axial; C12 on C11 axial; C13 on C11 equatorial	3.3

**CS[C@H]1CC[C@@H]2NCN[C@H]21**

conformer	shape	energy above the lowest (kJ/mol)
1	C1-S2-C3-C4 163°	0.0
2	C1-S2-C3-C4 171°	4.0
3	C1-S2-C3-C4 75°	6.9
4	C1-S2-C3-C4 68°	12.0
5	C1-S2-C3-C4 -51°	13.9

**CS[C@H]1CC[C@@H]2NCN[C@@H]21**

conformer	shape	energy above the lowest (kJ/mol)
1	C1-S2-C3-C4 171°	0.0
2	C1-S2-C3-C4 71°	0.1
3	C1-S2-C3-C4 178°	5.7
4	C1-S2-C3-C4 68°	7.0
5	C1-S2-C3-C4 178°	7.1